## Bond strengths of CC(C)(C)c1ncc(S(C)(=O)=O)cn1, computed (gas phase, 298.15 K, from a machine-learned potential, ±0.6 kcal/mol)

bond	radicals formed	bond dissociation enthalpy (kcal/mol)
C-C	[CH3] + C[C](C)c1ncc(S(C)(=O)=O)cn1	74.5
C-C	C[C](C)C + CS(=O)(=O)c1cn[c]nc1	100.0
C-S	CC(C)(C)c1nc[c]cn1 + C[S](=O)=O	82.2
C-S	CC(C)(C)c1ncc([S](=O)=O)cn1 + [CH3]	72.5
C-H	[CH2]C(C)(C)c1ncc(S(C)(=O)=O)cn1 + [H]	102.3
C-H	CC(C)(C)c1n[c]c(S(C)(=O)=O)cn1 + [H]	106.9
C-H	[CH2]S(=O)(=O)c1cnc(C(C)(C)C)nc1 + [H]	104.3